Tautomeric equilibria, computed (gas phase, 298.15 K, machine-learned potential, ±0.03 eV)

tautomer A: tautomer B; ΔH (A to B) (eV); ΔG (A to B) (eV)
CC(C)(C)C1CC(=[N+]([O-])O)CC=C1O: CC(C)(C)C1CC([N+](=O)[O-])CCC1=O; -0.836; -0.836
CC(C)(C)C1=C(O)CCC(=[N+]([O-])O)C1: CC(C)(C)C1CC([N+](=O)[O-])CCC1=O; -0.989; -0.955
CC(C)(C)C1CC(=[N+]([O-])O)CCC1=O: CC(C)(C)C1CC([N+](=O)[O-])CCC1=O; -0.507; -0.495
CC(C)(C)C1CC([N+](=O)[O-])CC=C1O: CC(C)(C)C1CC([N+](=O)[O-])CCC1=O; -0.446; -0.437
CC(C)(C)C1=C(O)CCC(c2ccccc2)C1: CC(C)(C)C1CC(c2ccccc2)CCC1=O; -0.528; -0.512
CC(C)(C)C1CC(c2ccccc2)CC=C1O: CC(C)(C)C1CC(c2ccccc2)CCC1=O; -0.480; -0.483
CC(C)(C)C1CC=C(O)C(Br)C1: CC(C)(C)C1CCC(=O)C(Br)C1; -0.329; -0.330
CC(C)(C)C1CCC(O)=C(Br)C1: CC(C)(C)C1CCC(=O)C(Br)C1; -0.243; -0.250
CC(C)(C)C1CC=C(O)C(C#N)C1: CC(C)(C)C1CCC(=O)C(C#N)C1; -0.366; -0.373
CC(C)(C)C1CCC(O)=C(C#N)C1: CC(C)(C)C1CCC(=O)C(C#N)C1; -0.048; -0.056